Conformers (computed, isolated molecules, atoms numbered as in the SMILES, hydrogens last, ±0.4 kJ/mol)

FC(F)[N@@]1C[C@@H]1CCl

{"conformer": "1", "shape": "F1-C2-N4-C5 86°; C5-C6-C7-Cl8 -151°", "delta_e_kj_per_mol": 0.00}
{"conformer": "2", "shape": "F1-C2-N4-C5 -150°; C5-C6-C7-Cl8 88°", "delta_e_kj_per_mol": 0.41}
{"conformer": "3", "shape": "F1-C2-N4-C5 91°; C5-C6-C7-Cl8 89°", "delta_e_kj_per_mol": 5.32}
{"conformer": "4", "shape": "F1-C2-N4-C5 -152°; C5-C6-C7-Cl8 -22°", "delta_e_kj_per_mol": 6.15}
{"conformer": "5", "shape": "F1-C2-N4-C5 -156°; C5-C6-C7-Cl8 -155°", "delta_e_kj_per_mol": 8.32}

FC(F)[N@@]1C[C@H]1CCl

{"conformer": "1", "shape": "F1-C2-N4-C5 -23°; C5-C6-C7-Cl8 146°", "delta_e_kj_per_mol": 0.00}
{"conformer": "2", "shape": "F1-C2-N4-C5 -142°; C5-C6-C7-Cl8 -91°", "delta_e_kj_per_mol": 3.31}
{"conformer": "3", "shape": "F1-C2-N4-C5 -151°; C5-C6-C7-Cl8 156°", "delta_e_kj_per_mol": 8.44}
{"conformer": "4", "shape": "F1-C2-N4-C5 -144°; C5-C6-C7-Cl8 -91°", "delta_e_kj_per_mol": 9.31}
{"conformer": "5", "shape": "F1-C2-N4-C5 98°; C5-C6-C7-Cl8 8°", "delta_e_kj_per_mol": 11.27}

CC(=O)CN(C=O)CS

{"conformer": "1", "shape": "C1-C2-C4-N5 -177°; C2-C4-N5-C6 -124°; C4-N5-C6-O7 -168°; C4-N5-C8-S9 78°; N5-C8-S9-H18 70°", "delta_e_kj_per_mol": 0.00}
{"conformer": "2", "shape": "C1-C2-C4-N5 -160°; C2-C4-N5-C6 65°; C4-N5-C6-O7 6°; C4-N5-C8-S9 53°; N5-C8-S9-H18 48°", "delta_e_kj_per_mol": 1.51}
{"conformer": "3", "shape": "C1-C2-C4-N5 156°; C2-C4-N5-C6 68°; C4-N5-C6-O7 -167°; C4-N5-C8-S9 56°; N5-C8-S9-H18 63°", "delta_e_kj_per_mol": 3.07}
{"conformer": "4", "shape": "C1-C2-C4-N5 -35°; C2-C4-N5-C6 124°; C4-N5-C6-O7 168°; C4-N5-C8-S9 -81°; N5-C8-S9-H18 -71°", "delta_e_kj_per_mol": 3.50}
{"conformer": "5", "shape": "C1-C2-C4-N5 -40°; C2-C4-N5-C6 92°; C4-N5-C6-O7 -2°; C4-N5-C8-S9 70°; N5-C8-S9-H18 73°", "delta_e_kj_per_mol": 5.05}

C1CC[C@@H]2[C@@H](C1)CC[C@H]1CCCSC[C@H]12

{"conformer": "1", "shape": "C15 on C4 equatorial; C7 on C5 equatorial; C3 on C4 equatorial; C6 on C5 equatorial; C10 on C9 axial; C14 on C15 equatorial", "delta_e_kj_per_mol": 0.00}
{"conformer": "2", "shape": "differs in other angles", "delta_e_kj_per_mol": 13.74}
{"conformer": "3", "shape": "differs in other angles", "delta_e_kj_per_mol": 17.88}
{"conformer": "4", "shape": "differs in other angles", "delta_e_kj_per_mol": 18.74}

C1CC[C@@H]2[C@H](C1)CC[C@@H]1CCCSC[C@H]12

{"conformer": "1", "shape": "C15 on C4 axial; C7 on C5 equatorial; C3 on C4 equatorial; C6 on C5 axial; C10 on C9 equatorial; C14 on C15 equatorial", "delta_e_kj_per_mol": 0.00}
{"conformer": "2", "shape": "C15 on C4 axial; C7 on C5 equatorial; C3 on C4 equatorial; C6 on C5 axial; C10 on C9 equatorial; C14 on C15 equatorial", "delta_e_kj_per_mol": 3.33}
{"conformer": "3", "shape": "differs in other angles", "delta_e_kj_per_mol": 23.75}
{"conformer": "4", "shape": "differs in other angles", "delta_e_kj_per_mol": 29.28}
{"conformer": "5", "shape": "differs in other angles", "delta_e_kj_per_mol": 30.88}

CC(=O)NCNOC(C)=O

{"conformer": "1", "shape": "C1-C2-N4-C5 175°; C2-N4-C5-N6 -95°; N4-C5-N6-O7 66°; C5-N6-O7-C8 79°; N6-O7-C8-C9 -171°", "delta_e_kj_per_mol": 0.00}
{"conformer": "2", "shape": "C1-C2-N4-C5 172°; C2-N4-C5-N6 -94°; N4-C5-N6-O7 66°; C5-N6-O7-C8 80°; N6-O7-C8-C9 -171°", "delta_e_kj_per_mol": 0.40}
{"conformer": "3", "shape": "C1-C2-N4-C5 -169°; C2-N4-C5-N6 90°; N4-C5-N6-O7 -69°; C5-N6-O7-C8 96°; N6-O7-C8-C9 -174°; hydrogen bond N6-H···O10 2.10 Å", "delta_e_kj_per_mol": 0.75}
{"conformer": "4", "shape": "C1-C2-N4-C5 171°; C2-N4-C5-N6 -97°; N4-C5-N6-O7 61°; C5-N6-O7-C8 -98°; N6-O7-C8-C9 178°; hydrogen bond N6-H···O10 2.08 Å", "delta_e_kj_per_mol": 1.20}
{"conformer": "5", "shape": "C1-C2-N4-C5 17°; C2-N4-C5-N6 70°; N4-C5-N6-O7 71°; C5-N6-O7-C8 100°; N6-O7-C8-C9 179°; hydrogen bond N6-H···O10 2.03 Å", "delta_e_kj_per_mol": 15.98}